Electron affinities of radicals, calculated (gas phase, 298.15 K, from a machine-learned potential, ±0.5 kcal/mol):

radical             anion                electron affinity (kcal/mol)
[CH2]S(=O)C1CN1CCl  [CH2-]S(=O)C1CN1CCl  47.3
CS(=O)[C]1CN1CCl    CS(=O)[C-]1CN1CCl    49.1
[CH2]S(=O)N1CC1CO   [CH2-]S(=O)N1CC1CO   49.5
CS(=O)N1CC1C[O]     CS(=O)N1CC1C[O-]     54.7